Calculated isomers (isolated molecules, 298.15 K, from a machine-learned potential, ±0.3 kcal/mol)

**C17H20N4O**

isomer	relative enthalpy (kcal/mol)
C[C@@H]1[C@@H]2CCN[C@H]2C[C@@H]1C(=O)Nc1cccc2nnccc12	15.6
C[C@@H]1[C@@H]2CCN[C@H]2C[C@H]1C(=O)Nc1cccc2nnccc12	15.1
C[C@@H]1[C@@H]2CCN[C@@H]2C[C@H]1C(=O)Nc1cccc2nnccc12	4.3
C[C@@H]1[C@@H]2CCN[C@@H]2C[C@@H]1C(=O)Nc1cccc2nnccc12	0.0

**C12H17ClOSi**

isomer	relative enthalpy (kcal/mol)
C[Si](C)(C)C/C(O)=C\c1ccc(Cl)cc1	1.6
C[Si](C)(C)C/C(O)=C/c1ccc(Cl)cc1	0.0

**C17H31NO3**

isomer	relative enthalpy (kcal/mol)
OCC[C@@H]1[C@@H](OC[C@H]2CCCNC2)OC[C@H]2CCCC[C@H]21	5.1
OCC[C@@H]1[C@@H](OC[C@@H]2CCCNC2)OC[C@H]2CCCC[C@@H]21	5.0
OCC[C@@H]1[C@@H](OC[C@@H]2CCCNC2)OC[C@@H]2CCCC[C@H]21	2.3
OCC[C@@H]1[C@@H](OC[C@H]2CCCNC2)OC[C@@H]2CCCC[C@@H]21	0.0

**C11H19NO**

isomer	relative enthalpy (kcal/mol)
CC(=O)N[C@@H]1C=CCC[C@@H]1C(C)C	0.8
CC(=O)N[C@@H]1C=CCC[C@H]1C(C)C	0.0

**C8H11F2N5O**

isomer	relative enthalpy (kcal/mol)
CC(=O)[C@@H]1c2n[nH]nc2C[C@]1(NN)C(F)F	1.8
CC(=O)[C@@H]1c2n[nH]nc2C[C@@]1(NN)C(F)F	0.0

**C14H27NO2**

isomer	relative enthalpy (kcal/mol)
CO[C@@]12CCCC[C@@H](C[C@H](O)C(C)C)[C@H]1CN2	6.3
CO[C@@]12CCCC[C@@H](C[C@@H](O)C(C)C)[C@H]1CN2	6.1
CO[C@@]12CCCC[C@@H](C[C@@H](O)C(C)C)[C@@H]1CN2	3.7
CO[C@@]12CCCC[C@@H](C[C@H](O)C(C)C)[C@@H]1CN2	0.0

**C11H14F2**

isomer	relative enthalpy (kcal/mol)
C#C[C@@]12CCCC[C@@]1(C(F)F)CC2	14.6
C#C[C@@]12CCCC[C@]1(C(F)F)CC2	0.0

**C7H9Cl**

isomer	relative enthalpy (kcal/mol)
C#C[C@@H]1CCC[C@@H]1Cl	0.9
C#C[C@@H]1CCC[C@H]1Cl	0.0